# Conformers (calculated, gas phase, atoms numbered as in the SMILES, hydrogens last, machine-learned potential, ±0.4 kJ/mol)

## O=C(/C=C\Oc1ccccc1)OC[SiH3]

conformer: shape, ΔE (kJ/mol)
1: O1-C2-C3-C4 2°; C3-C4-O5-C6 -166°; C4-O5-C6-C7 -144°; O1-C2-O12-C13 1°; C2-O12-C13-Si14 -173°, 0.0
2: O1-C2-C3-C4 -1°; C3-C4-O5-C6 168°; C4-O5-C6-C7 144°; O1-C2-O12-C13 1°; C2-O12-C13-Si14 85°, 1.3
3: O1-C2-C3-C4 -179°; C3-C4-O5-C6 -163°; C4-O5-C6-C7 -144°; O1-C2-O12-C13 -1°; C2-O12-C13-Si14 -86°, 2.3
4: O1-C2-C3-C4 -178°; C3-C4-O5-C6 161°; C4-O5-C6-C7 -36°; O1-C2-O12-C13 0°; C2-O12-C13-Si14 -85°, 2.4

## O=C(/C=C\Oc1ccccc1)OCc1cccs1

1: O1-C2-C3-C4 0°; C3-C4-O5-C6 166°; C4-O5-C6-C7 -37°; O1-C2-O12-C13 -3°; C2-O12-C13-C14 -83°, 0.0
2: O1-C2-C3-C4 1°; C3-C4-O5-C6 -165°; C4-O5-C6-C7 -147°; O1-C2-O12-C13 -3°; C2-O12-C13-C14 -82°, 0.2
3: O1-C2-C3-C4 179°; C3-C4-O5-C6 165°; C4-O5-C6-C7 -33°; O1-C2-O12-C13 -1°; C2-O12-C13-C14 179°, 2.8
4: O1-C2-C3-C4 1°; C3-C4-O5-C6 166°; C4-O5-C6-C7 -38°; O1-C2-O12-C13 -1°; C2-O12-C13-C14 -177°, 3.4

## O=C(/C=C\S)OCC(F)(F)F

1: O1-C2-C3-C4 0°; C3-C4-S5-H14 0°; O1-C2-O6-C7 0°; C2-O6-C7-C8 180°; O6-C7-C8-F9 -61°, 0.0
2: O1-C2-C3-C4 1°; C3-C4-S5-H14 0°; O1-C2-O6-C7 -3°; C2-O6-C7-C8 -102°; O6-C7-C8-F9 179°, 1.0
3: O1-C2-C3-C4 0°; C3-C4-S5-H14 180°; O1-C2-O6-C7 0°; C2-O6-C7-C8 180°; O6-C7-C8-F9 -61°, 5.6
4: O1-C2-C3-C4 1°; C3-C4-S5-H14 180°; O1-C2-O6-C7 -3°; C2-O6-C7-C8 -102°; O6-C7-C8-F9 179°, 6.6
5: O1-C2-C3-C4 180°; C3-C4-S5-H14 0°; O1-C2-O6-C7 0°; C2-O6-C7-C8 -180°; O6-C7-C8-F9 -60°, 12.5

## O=C(/C=C/S)OC[C@H]1CO1

1: O1-C2-C3-C4 -1°; C3-C4-S5-H13 -1°; O1-C2-O6-C7 0°; C2-O6-C7-C8 -79°; O6-C7-C8-C9 -147°, 0.0
2: O1-C2-C3-C4 0°; C3-C4-S5-H13 0°; O1-C2-O6-C7 -1°; C2-O6-C7-C8 -85°; O6-C7-C8-C9 102°, 0.2
3: O1-C2-C3-C4 0°; C3-C4-S5-H13 0°; O1-C2-O6-C7 0°; C2-O6-C7-C8 -179°; O6-C7-C8-C9 -151°, 0.9
4: O1-C2-C3-C4 0°; C3-C4-S5-H13 179°; O1-C2-O6-C7 -1°; C2-O6-C7-C8 -86°; O6-C7-C8-C9 101°, 1.2
5: O1-C2-C3-C4 0°; C3-C4-S5-H13 180°; O1-C2-O6-C7 0°; C2-O6-C7-C8 -180°; O6-C7-C8-C9 -152°, 2.0

## O=C(/C=C\S)OC[C@H]1CO1

1: O1-C2-C3-C4 -1°; C3-C4-S5-H13 1°; O1-C2-O6-C7 0°; C2-O6-C7-C8 -80°; O6-C7-C8-C9 -147°, 0.0
2: O1-C2-C3-C4 0°; C3-C4-S5-H13 0°; O1-C2-O6-C7 -1°; C2-O6-C7-C8 -86°; O6-C7-C8-C9 102°, 0.2
3: O1-C2-C3-C4 0°; C3-C4-S5-H13 0°; O1-C2-O6-C7 0°; C2-O6-C7-C8 -179°; O6-C7-C8-C9 -151°, 0.6
4: O1-C2-C3-C4 -1°; C3-C4-S5-H13 1°; O1-C2-O6-C7 -1°; C2-O6-C7-C8 77°; O6-C7-C8-C9 84°, 1.3
5: O1-C2-C3-C4 0°; C3-C4-S5-H13 0°; O1-C2-O6-C7 0°; C2-O6-C7-C8 178°; O6-C7-C8-C9 95°, 2.2

## O=C(/C=C\S)OCCCl

1: O1-C2-C3-C4 -1°; C3-C4-S5-H12 1°; O1-C2-O6-C7 -1°; C2-O6-C7-C8 81°; O6-C7-C8-Cl9 175°, 0.0
2: O1-C2-C3-C4 -1°; C3-C4-S5-H12 0°; O1-C2-O6-C7 0°; C2-O6-C7-C8 -79°; O6-C7-C8-Cl9 -63°, 0.5
3: O1-C2-C3-C4 0°; C3-C4-S5-H12 0°; O1-C2-O6-C7 0°; C2-O6-C7-C8 -180°; O6-C7-C8-Cl9 180°, 1.7
4: O1-C2-C3-C4 1°; C3-C4-S5-H12 0°; O1-C2-O6-C7 1°; C2-O6-C7-C8 179°; O6-C7-C8-Cl9 -67°, 1.8
5: O1-C2-C3-C4 0°; C3-C4-S5-H12 0°; O1-C2-O6-C7 3°; C2-O6-C7-C8 130°; O6-C7-C8-Cl9 -68°, 4.4